## Binding of pairs of molecules (computed, gas phase, best geometry found, against the relaxed molecules far apart, from a machine-learned potential, ±0.1 kcal/mol)

pair: binding energy (kcal/mol)
- COC with CCl: 3.0
- COCCC#N with Fc1ccccc1: 4.6
- OC/C=C/CF with N: 8.5